Calculated bond strengths (isolated molecules, 298.15 K, some bonds left out, from a machine-learned potential, ±0.019 eV):

**CC(O)(O)C#N**

{"bond": "C-C", "radicals_formed": "C[C](O)O + [C]#N", "bond_dissociation_enthalpy_ev": 4.824}
{"bond": "O-H", "radicals_formed": "CC([O])(O)C#N + hydrogen atom ([H])", "bond_dissociation_enthalpy_ev": 4.759}
{"bond": "C-H", "radicals_formed": "[CH2]C(O)(O)C#N + hydrogen atom ([H])", "bond_dissociation_enthalpy_ev": 4.520}
{"bond": "C-O", "radicals_formed": "C[C](O)C#N + hydroxyl radical ([OH])", "bond_dissociation_enthalpy_ev": 3.781}
{"bond": "C-C", "radicals_formed": "methyl radical ([CH3]) + N#C[C](O)O", "bond_dissociation_enthalpy_ev": 3.606}

**CC(O)(O)C(=O)O**

{"bond": "C-O", "radicals_formed": "CC(O)(O)[C]=O + hydroxyl radical ([OH])", "bond_dissociation_enthalpy_ev": 4.743}
{"bond": "O-H", "radicals_formed": "CC([O])(O)C(=O)O + hydrogen atom ([H])", "bond_dissociation_enthalpy_ev": 4.669}
{"bond": "C-H", "radicals_formed": "[CH2]C(O)(O)C(=O)O + hydrogen atom ([H])", "bond_dissociation_enthalpy_ev": 4.480}
{"bond": "C-C", "radicals_formed": "C[C](O)O + O=[C]O", "bond_dissociation_enthalpy_ev": 3.767}
{"bond": "C-O", "radicals_formed": "C[C](O)C(=O)O + hydroxyl radical ([OH])", "bond_dissociation_enthalpy_ev": 3.618}
{"bond": "C-C", "radicals_formed": "methyl radical ([CH3]) + O=C(O)[C](O)O", "bond_dissociation_enthalpy_ev": 3.432}

**CC(O)(O)C(F)F**

{"bond": "C-F", "radicals_formed": "CC(O)(O)[CH]F + fluorine atom ([F])", "bond_dissociation_enthalpy_ev": 5.268}
{"bond": "O-H", "radicals_formed": "CC([O])(O)C(F)F + hydrogen atom ([H])", "bond_dissociation_enthalpy_ev": 4.725}
{"bond": "C-H", "radicals_formed": "[CH2]C(O)(O)C(F)F + hydrogen atom ([H])", "bond_dissociation_enthalpy_ev": 4.509}
{"bond": "C-H", "radicals_formed": "CC(O)(O)[C](F)F + hydrogen atom ([H])", "bond_dissociation_enthalpy_ev": 4.481}
{"bond": "C-O", "radicals_formed": "C[C](O)C(F)F + hydroxyl radical ([OH])", "bond_dissociation_enthalpy_ev": 4.259}
{"bond": "C-C", "radicals_formed": "C[C](O)O + F[CH]F", "bond_dissociation_enthalpy_ev": 3.974}
{"bond": "C-C", "radicals_formed": "methyl radical ([CH3]) + O[C](O)C(F)F", "bond_dissociation_enthalpy_ev": 3.909}